# Bond lengths and angles (calculated, isolated molecules, atoms numbered as in the SMILES, hydrogens last)

## C=C[C@@H](S)OC(=O)Cc1ccncc1

bond: length (Å)
- C1=C2: 1.331
- C2-C3: 1.493
- C3-S4: 1.815
- C3-O5: 1.428
- O5-C6: 1.343
- C6=O7: 1.203
- C6-C8: 1.512
- C8-C9: 1.504
- C9:C10: 1.390
- C10:C11: 1.389
- C11:N12: 1.335
- N12:C13: 1.335
- C13:C14: 1.389
- C14:C9: 1.391

angle: value (degrees)
- C1-C2-C3: 124.6
- C2-C3-S4: 108.8
- C2-C3-O5: 108.6
- S4-C3-O5: 111.9
- C3-O5-C6: 115.9
- O5-C6-O7: 124.1
- O5-C6-C8: 110.9
- O7-C6-C8: 125.0
- C6-C8-C9: 113.0
- C8-C9-C10: 121.8
- C8-C9-C14: 120.8
- C10-C9-C14: 117.5
- C9-C10-C11: 119.1
- C10-C11-N12: 123.8

## CC(C)(C)[C@@H]1CCC[C@@H]1CO

bond: length (Å)
- C1-C2: 1.531
- C2-C3: 1.529
- C2-C4: 1.532
- C2-C5: 1.543
- C5-C6: 1.538
- C6-C7: 1.546
- C7-C8: 1.540
- C8-C9: 1.533
- C9-C10: 1.518
- C10-O11: 1.425
- C9-C5: 1.544

angle: value (degrees)
- C1-C2-C3: 109.4
- C1-C2-C4: 107.4
- C1-C2-C5: 114.4
- C3-C2-C4: 108.1
- C3-C2-C5: 109.4
- C4-C2-C5: 107.9
- C2-C5-C6: 116.6
- C2-C5-C9: 120.5
- C6-C5-C9: 103.5
- C5-C6-C7: 105.3
- C6-C7-C8: 105.7
- C7-C8-C9: 105.0
- C8-C9-C10: 111.0
- C8-C9-C5: 100.9